# Calculated isomers (isolated molecules, 298.15 K)

## C10H11F2NO (±0.2 kcal/mol)

| isomer | relative enthalpy (kcal/mol) |
| --- | --- |
| O/N=C(/CCc1ccccc1)C(F)F | 3.0 |
| O/N=C(\CCc1ccccc1)C(F)F | 0.0 |

## C9H12O (±0.2 kcal/mol)

| isomer | relative enthalpy (kcal/mol) |
| --- | --- |
| C#CC/C=C/O[C@@H](C)C=C | 0.3 |
| C#CC/C=C\O[C@@H](C)C=C | 0.0 |

## C13H22FN5O2S (±0.3 kcal/mol)

| isomer | relative enthalpy (kcal/mol) |
| --- | --- |
| NCNCCO[C@@H]1C[C@@H](F)[C@H]2CC[C@]2(OCc2nc[nH]n2)S1 | 11.3 |
| NCNCCO[C@@H]1C[C@@H](F)[C@@H]2CC[C@@]2(OCc2nc[nH]n2)S1 | 7.4 |
| NCNCCO[C@@H]1C[C@@H](F)[C@@H]2CC[C@]2(OCc2nc[nH]n2)S1 | 0.8 |
| NCNCCO[C@@H]1C[C@@H](F)[C@H]2CC[C@@]2(OCc2nc[nH]n2)S1 | 0.0 |

## C8H16O (±0.4 kcal/mol)

| isomer | relative enthalpy (kcal/mol) |
| --- | --- |
| CC[C@@H]1CC[C@@H](OC)C1 | 7.7 |
| C[C@@H]1CC[C@H](CCO)C1 | 0.0 |

## C9H19N3 (±0.5 kcal/mol)

| isomer | relative enthalpy (kcal/mol) |
| --- | --- |
| CC[C@@H]1CC[C@@]2(NN)CCN[C@@H]12 | 22.2 |
| C1CNC[C@@H]2CCCN[C@@H]2NC1 | 17.7 |
| NC[C@@H]1CC[C@H]2NCNC[C@@H]2C1 | 0.0 |

## C13H17NO2 (±0.3 kcal/mol)

| isomer | relative enthalpy (kcal/mol) |
| --- | --- |
| CC(C)C(=O)/C=C\[C@@H](O)c1ccc(N)cc1 | 0.8 |
| CC(C)C(=O)/C=C/[C@@H](O)c1ccc(N)cc1 | 0.0 |